**Reaction thermochemistry (calculated, gas phase, 298.15 K, ±0.6 kcal/mol)**

reaction: type, heat of reaction (kcal/mol), Gibbs energy of reaction (kcal/mol), log10 K
- FC(F)c1cnn[nH]1 + chlorine (ClCl) = FC(F)c1[nH]nnc1Cl + hydrogen chloride (Cl): chlorination of the aromatic ring, -25.6, -25.0, 18.3
- FC(F)c1cnn[nH]1 + methane (C) = Cc1cnn[nH]1 + FCF: exchange of groups with methane, 2.1, 0.3, -0.2
- FC(F)c1cnn[nH]1 + chlorine (ClCl) = FC(F)(Cl)c1cnn[nH]1 + hydrogen chloride (Cl): chlorination of a saturated carbon, -27.7, -26.8, 19.7
- FC(F)c1cnn[nH]1 + nitric acid (O[N+](=O)[O-]) = O=[N+]([O-])c1nn[nH]c1C(F)F + water (O): nitration of the aromatic ring with nitric acid, -22.9, -21.3, 15.6
- C=CC(N=C=O)OC + 1,3-butadiene (C=CC=C) = COC(N=C=O)C1CC=CCC1: Diels-Alder reaction with 1,3-butadiene, -42.3, -27.4, 20.1
- C=CC(N=C=O)OC + water (O) = COC(N=C=O)C(C)O: addition of water to the C=C bond, -15.9, -4.6, 3.3
- C=CC(N=C=O)OC + methane (C) = ethylene (C=C) + COC(C)N=C=O: exchange of groups with methane, 2.3, 1.4, -1.0
- C=CC(N=C=O)OC + methane (C) = propene (C=CC) + COCN=C=O: exchange of groups with methane, 5.3, 2.9, -2.1
- C=CC(N=C=O)OC + hydrogen ([H][H]) = CCC(N=C=O)OC: hydrogenation of the C=C bond, -33.0, -24.5, 17.9
- C=CC(N=C=O)OC + chlorine (ClCl) = C=CC(N=C=O)OCCl + hydrogen chloride (Cl): chlorination of a saturated carbon, -31.2, -30.5, 22.3
- C=CC(N=C=O)OC + water (O) = COC(CCO)N=C=O: addition of water to the C=C bond, -12.0, -0.5, 0.4
- C=CC(N=C=O)OC + hydrogen bromide (Br) = COC(CCBr)N=C=O: addition of hydrogen bromide to the C=C bond, -19.2, -8.2, 6.0
- N#CCC=O + methanol (CO) = COC(O)CC#N: addition of methanol to the carbonyl group, -15.1, -2.0, 1.5
- N#CCC=O + water (O) = N#CCC(O)O: hydration of the carbonyl group, -10.3, 1.6, -1.2
- N#CCC=O + methylamine (CN) = CN=CCC#N + water (O): imine formation with methylamine, -6.8, -5.3, 3.9
- N#CCC=O + methane (C) = formaldehyde (C=O) + CCC#N: exchange of groups with methane, 6.3, 5.7, -4.1
- N#CCC=O + hydrogen peroxide (OO) = N#CCC(=O)O + water (O): oxidation of the C(=O)-H group with hydrogen peroxide, -87.4, -85.8, 62.9
- N#CCC=O + chlorine (ClCl) = N#CC(Cl)C=O + hydrogen chloride (Cl): chlorination of a saturated carbon, -20.9, -20.4, 14.9
- N#CCC=O + methane (C) = acetonitrile (CC#N) + acetaldehyde (CC=O): exchange of groups with methane, -2.6, -3.4, 2.5
- N#CCC=O + hydrogen cyanide (C#N) = N#CCC(O)C#N: addition of hydrogen cyanide to the carbonyl group, -13.4, -2.0, 1.5
- C=COCC=CC(C)C + water (O) = C=COCC(O)CC(C)C: addition of water to the C=C bond, -11.1, 0.7, -0.5
- C=COCC=CC(C)C + hydrogen ([H][H]) = C=COCCCC(C)C: hydrogenation of the C=C bond, -29.0, -19.9, 14.6
- C=COCC=CC(C)C + hydrogen bromide (Br) = C=COCC(Br)CC(C)C: addition of hydrogen bromide to the C=C bond, -17.1, -5.8, 4.2
- C=COCC=CC(C)C + water (O) = CC(C)C=CCOCCO: addition of water to the C=C bond, -5.8, 5.2, -3.8
- C=COCC=CC(C)C + hydrogen chloride (Cl) = C=COCC(Cl)CC(C)C: addition of hydrogen chloride to the C=C bond, -14.1, -2.8, 2.1
- C=COCC=CC(C)C + 1,3-butadiene (C=CC=C) = C=COCC1CC=CCC1C(C)C: Diels-Alder reaction with 1,3-butadiene, -38.4, -22.5, 16.5
- C=COCC=CC(C)C + methane (C) = C=COCC=CCC + ethane (CC): exchange of groups with methane, 4.3, 3.3, -2.4
- C=COCC=CC(C)C + bromine (BrBr) = CC(C)C=CCOC(Br)CBr: addition of bromine to the C=C bond, -29.1, -16.9, 12.4
- N#Cc1cnc(F)cn1 + nitric acid (O[N+](=O)[O-]) = N#Cc1ncc(F)nc1[N+](=O)[O-] + water (O): nitration of the aromatic ring with nitric acid, -17.9, -16.9, 12.4
- N#Cc1cnc(F)cn1 + chlorine (ClCl) = N#Cc1cnc(F)c(Cl)n1 + hydrogen chloride (Cl): chlorination of the aromatic ring, -26.9, -26.4, 19.4
- N#Cc1cnc(F)cn1 + nitric acid (O[N+](=O)[O-]) = N#Cc1cnc(F)c([N+](=O)[O-])n1 + water (O): nitration of the aromatic ring with nitric acid, -18.2, -17.1, 12.6
- N#Cc1cnc(F)cn1 + chlorine (ClCl) = N#Cc1ncc(F)nc1Cl + hydrogen chloride (Cl): chlorination of the aromatic ring, -27.3, -26.8, 19.6
- N#Cc1cnc(F)cn1 + water (O) = NC(=O)c1cnc(F)cn1: addition of water to the C≡N bond, -25.1, -13.8, 10.1
- CCCC=CN=[N+]=[N-] + bromine (BrBr) = CCCC(Br)C(Br)N=[N+]=[N-]: addition of bromine to the C=C bond, -26.2, -14.7, 10.8
- CCCC=CN=[N+]=[N-] + 1,3-butadiene (C=CC=C) = CCCC1CC=CCC1N=[N+]=[N-]: Diels-Alder reaction with 1,3-butadiene, -38.0, -23.3, 17.0
- CCCC=CN=[N+]=[N-] + chlorine (ClCl) = CC(Cl)CC=CN=[N+]=[N-] + hydrogen chloride (Cl): chlorination of a saturated carbon, -32.0, -31.1, 22.8
- CCCC=CN=[N+]=[N-] + acetylene (C#C) = CCCC=Cn1ccnn1: addition of acetylene to the azide, -63.9, -51.4, 37.7
- CCCC=CN=[N+]=[N-] + hydrogen bromide (Br) = CCCCC(Br)N=[N+]=[N-]: addition of hydrogen bromide to the C=C bond, -14.8, -4.4, 3.2
- CCCC=CN=[N+]=[N-] + water (O) = CCCCC(O)N=[N+]=[N-]: addition of water to the C=C bond, -11.9, -0.8, 0.6
- CCCC=CN=[N+]=[N-] + hydrogen ([H][H]) = CCCCCN=[N+]=[N-]: hydrogenation of the C=C bond, -25.7, -17.2, 12.6
- CCCC=CN=[N+]=[N-] + hydrogen chloride (Cl) = CCCC(Cl)CN=[N+]=[N-]: addition of hydrogen chloride to the C=C bond, -12.5, -1.7, 1.2
- C=C(C)C1CCC(=O)N1 + chlorine (ClCl) = C=C(C)C1NC(=O)CC1Cl + hydrogen chloride (Cl): chlorination of a saturated carbon, -29.4, -28.9, 21.2
- C=C(C)C1CCC(=O)N1 + hydrogen bromide (Br) = CC(CBr)C1CCC(=O)N1: addition of hydrogen bromide to the C=C bond, -15.1, -4.1, 3.0
- C=C(C)C1CCC(=O)N1 + hydrogen ([H][H]) = CC(C)C1CCC(=O)N1: hydrogenation of the C=C bond, -28.8, -20.1, 14.7
- C=C(C)C1CCC(=O)N1 + water (O) = CC(CO)C1CCC(=O)N1: addition of water to the C=C bond, -7.9, 3.5, -2.6
- C=C(C)C1CCC(=O)N1 + water (O) = CC(C)(O)C1CCC(=O)N1: addition of water to the C=C bond, -14.1, -2.3, 1.7
- C=C(C)C1CCC(=O)N1 + hydrogen chloride (Cl) = CC(C)(Cl)C1CCC(=O)N1: addition of hydrogen chloride to the C=C bond, -17.6, -6.3, 4.6
- C=C(C)C1CCC(=O)N1 + hydrogen chloride (Cl) = CC(CCl)C1CCC(=O)N1: addition of hydrogen chloride to the C=C bond, -13.0, -2.2, 1.6
- C=C(C)C1CCC(=O)N1 + 1,3-butadiene (C=CC=C) = CC1(C2CCC(=O)N2)CC=CCC1: Diels-Alder reaction with 1,3-butadiene, -38.0, -22.3, 16.3
- CS(=O)(=O)CC(O)Br + ammonia (N) = CS(=O)(=O)CC(N)O + hydrogen bromide (Br): exchange of bromine for amino, -0.5, -0.2, 0.2
- CS(=O)(=O)CC(O)Br + methane (C) = CC(O)Br + dimethyl sulfone (CS(C)(=O)=O): exchange of groups with methane, 2.2, -0.4, 0.3
- CS(=O)(=O)CC(O)Br + methane (C) = CCS(C)(=O)=O + OCBr: exchange of groups with methane, 6.8, 3.5, -2.6
- CS(=O)(=O)CC(O)Br + chlorine (ClCl) = CS(=O)(=O)CC(O)(Cl)Br + hydrogen chloride (Cl): chlorination of a saturated carbon, -25.9, -25.2, 18.4
- CS(=O)(=O)CC(O)Br + hydrogen chloride (Cl) = CS(=O)(=O)CC(O)Cl + hydrogen bromide (Br): exchange of bromine for chlorine, 1.2, 1.2, -0.9
- CS(=O)(=O)CC(O)Br = CS(=O)(=O)C=CO + hydrogen bromide (Br): loss of hydrogen bromide, 12.3, 1.4, -1.0
- CS(=O)(=O)CC(O)Br = CS(=O)(=O)CC(=O)Br + hydrogen ([H][H]): loss of hydrogen from the alcohol, 17.4, 7.8, -5.7
- CS(=O)(=O)CC(O)Br + chlorine (ClCl) = O=S(=O)(CCl)CC(O)Br + hydrogen chloride (Cl): chlorination of a saturated carbon, -19.8, -19.3, 14.1
- C1CC2NCCC2N1 + chlorine (ClCl) = ClC1CC2NCCC2N1 + hydrogen chloride (Cl): chlorination of a saturated carbon, -36.5, -36.4, 26.7
- C1CC2NCCC2N1 + chlorine (ClCl) = ClC12CCNC1CCN2 + hydrogen chloride (Cl): chlorination of a saturated carbon, -35.9, -35.5, 26.0
- NCC(O)=CC(=O)CS + methane (C) = ethylamine (CCN) + O=C(C=CO)CS: exchange of groups with methane, 8.8, 6.7, -4.9
- NCC(O)=CC(=O)CS + bromine (BrBr) = NCC(O)(Br)C(Br)C(=O)CS: addition of bromine to the C=C bond, -16.7, -4.7, 3.5
- NCC(O)=CC(=O)CS + hydrogen bromide (Br) = NCC(O)C(Br)C(=O)CS: addition of hydrogen bromide to the C=C bond, 0.5, 11.0, -8.1
- NCC(O)=CC(=O)CS + water (O) = NCC(O)=CC(O)(O)CS: hydration of the carbonyl group, 1.8, 13.9, -10.2
- NCC(O)=CC(=O)CS + chlorine (ClCl) = NCC(O)=CC(=O)C(S)Cl + hydrogen chloride (Cl): chlorination of a saturated carbon, -25.8, -24.9, 18.3
- NCC(O)=CC(=O)CS + hydrogen cyanide (C#N) = N#CC(O)(C=C(O)CN)CS: addition of hydrogen cyanide to the carbonyl group, -1.0, 10.6, -7.8
- NCC(O)=CC(=O)CS + methylamine (CN) = CN=C(C=C(O)CN)CS + water (O): imine formation with methylamine, -1.1, 0.3, -0.2
- NCC(O)=CC(=O)CS + 1,3-butadiene (C=CC=C) = NCC1(O)CC=CCC1C(=O)CS: Diels-Alder reaction with 1,3-butadiene, -28.9, -13.4, 9.8
- CCC(Br)CCO + hydrogen chloride (Cl) = CCC(Cl)CCO + hydrogen bromide (Br): exchange of bromine for chlorine, 1.7, 1.5, -1.1
- CCC(Br)CCO + ammonia (N) = CCC(N)CCO + hydrogen bromide (Br): exchange of bromine for amino, 3.6, 4.7, -3.4
- CCC(Br)CCO + methane (C) = CCC(C)Br + ethanol (CCO): exchange of groups with methane, 3.1, 0.9, -0.6
- CCC(Br)CCO + chlorine (ClCl) = OCCC(Br)CCCl + hydrogen chloride (Cl): chlorination of a saturated carbon, -28.7, -27.9, 20.5
- CCC(Br)CCO = CC=CCCO + hydrogen bromide (Br): loss of hydrogen bromide, 16.9, 5.9, -4.3
- CCC(Br)CCO = CCC=CCO + hydrogen bromide (Br): loss of hydrogen bromide, 18.7, 7.4, -5.4
- CCC(Br)CCO + methane (C) = ethane (CC) + CC(Br)CCO: exchange of groups with methane, 2.7, 1.7, -1.2
- CCC(Br)CCO = C=CC(Br)CC + water (O): loss of water, 9.6, -1.7, 1.3